Calculated reaction thermochemistry (isolated molecules, 298.15 K, ±0.8 kcal/mol)

reaction	type	heat of reaction (kcal/mol)
CC(=O)Oc1ncccc1C(C)(C)C + chlorine, ClCl = CC(=O)Oc1nccc(Cl)c1C(C)(C)C + hydrogen chloride, Cl	chlorination of the aromatic ring	-21.5
CN(C)C1CC(=O)N(N)C1 + chlorine, ClCl = CN(C)C1CN(N)C(=O)C1Cl + hydrogen chloride, Cl	chlorination of a saturated carbon	-26.1
C#Cc1cc(C#N)no1 + water, O = C#Cc1cc(C(N)=O)no1	addition of water to the C≡N bond	-24.6
O=[N+]([O-])c1nc(C(F)(F)F)co1 + nitric acid, O[N+](=O)[O-] = O=[N+]([O-])c1nc(C(F)(F)F)c([N+](=O)[O-])o1 + water, O	nitration of the aromatic ring with nitric acid	-13.0